Conformers of CP(C)NC(=O)Nc1ccc(C(F)(F)F)cc1, calculated (isolated molecules, atoms numbered as in the SMILES, hydrogens last, machine-learned potential, ±0.1 kcal/mol)

conformer,shape,relative energy (kcal/mol)
1,C1-P2-N4-C5 127°; P2-N4-C5-O6 -179°; N4-C5-N7-C8 180°; C5-N7-C8-C9 -178°; C10-C11-C12-F13 152°,0.00
2,C1-P2-N4-C5 129°; P2-N4-C5-O6 -180°; N4-C5-N7-C8 -179°; C5-N7-C8-C9 0°; C10-C11-C12-F13 -55°,0.03
3,C1-P2-N4-C5 123°; P2-N4-C5-O6 -176°; N4-C5-N7-C8 -178°; C5-N7-C8-C9 179°; C10-C11-C12-F13 60°,0.04
4,C1-P2-N4-C5 -51°; P2-N4-C5-O6 1°; N4-C5-N7-C8 179°; C5-N7-C8-C9 -174°; C10-C11-C12-F13 -170°,1.98